## Enthalpies of isomers (computed, isolated molecules, 298.15 K)

### C8H9N3 (±2 kJ/mol)

isomer: relative enthalpy (kJ/mol)
- c1nnnc2c1[C@H]1CCC[C@@H]21: 0.0
- C#Cc1ccnnc1N(C)C: 20.3

### C16H21N3O3 (±4 kJ/mol)

- O=C(O)[C@]1(C(=O)Nc2cc3c(cn2)CCCCC3)CCNC1: 0.0
- COC(=O)c1cnc2nc(CC[C@H]3CC[C@@H](C)OC3)[nH]c2c1: 48.2
- CC(=O)N[C@]1(C#CO)CC[C@@H](N(C)c2ccc(N)cc2)CO1: 326.2
- O=C(N[C@H]1OO[C@H]2CCCC[C@@H]12)c1cc2c(nn1)CCCC2: 356.7
- CC(=O)[C@H]1C[C@H]2NC[C@H]2[C@H]1OC1(OCc2cnccn2)CC1: 401.6

### C5H5N5S2 (±0.9 kJ/mol)

- NN(C#Cc1nnns1)/C=C/S: 0.0
- NN(C#Cc1nnns1)/C=C\S: 0.7

### C8H12O2S (±0.9 kJ/mol)

- C=C[C@H](S/C=C/CO)[C@@H]1CO1: 0.0
- C=C[C@H](S/C=C/CO)[C@H]1CO1: 0.8
- C=C[C@H](S/C=C\CO)[C@H]1CO1: 2.5
- C=C[C@H](S/C=C\CO)[C@@H]1CO1: 3.4

### C6H11NO2 (±0.8 kJ/mol)

- CN(C)[C@H](C=O)/C=C\O: 0.0
- CN(C)[C@H](C=O)/C=C/O: 23.7

### C5H8O6 (±2 kJ/mol)

- CC(=O)O[C@H](O)C(=O)OCO: 0.0
- O=C(O)COC(=O)[C@H](O)CO: 3.8
- CC(=O)OCOC(=O)C(O)O: 11.3
- O=C(O)[C@H](O)C(=O)OCCO: 15.8
- COC(=O)COC(=O)C(O)O: 36.5
- CO[C@H](O)C(=O)OCC(=O)O: 37.3
- COC(=O)[C@H](O)C(=O)OCO: 38.1
- COCOC(=O)[C@H](O)C(=O)O: 40.8

### C10H9ClF3NO2 (±3 kJ/mol)

- O=C(O)[C@H](CCl)Nc1ccc(C(F)(F)F)cc1: 0.0
- O=C(COC(F)(F)F)NCc1ccc(Cl)cc1: 22.4
- O=CN(COC(F)(F)F)Cc1ccc(Cl)cc1: 47.2
- N=C(Cc1ccc(Cl)cc1)OCOC(F)(F)F: 78.6
- O=[N+]([O-])c1ccc(CC[C@H](Cl)C(F)(F)F)cc1: 289.3
- O=[N+]([O-])[C@H](Cl)CCc1ccc(C(F)(F)F)cc1: 301.2

### C7H18N2O (±1.9 kJ/mol)

- CC(C)(C)[C@](N)(O)CCN: 0.0
- CC(C)(C)C[C@](N)(O)CN: 4.8
- CN(C)CC(O)CN(C)C: 134.3
- COC[C@H](CN)CN(C)C: 145.8
- CN(C)C[C@H](CO)N(C)C: 148.4
- COCC[C@H](CN)N(C)C: 152.2